**Reaction enthalpies from bond strengths, calculated (isolated molecules, 298.15 K, bond dissociation enthalpies in kJ/mol, ±3 kJ/mol)**

C#CCOC(=O)c1cccc(OC(C)=O)c1 + ClCl -> Cl + C#CCOC(=O)c1cc(OC(C)=O)ccc1Cl: ΔH -97.4 kJ/mol
  broken: H-C in C#CCOC(=O)c1cccc(OC(C)=O)c1 479.5, Cl-Cl in ClCl 242.0
  formed: H-Cl in Cl 431.1, C-Cl in C#CCOC(=O)c1cc(OC(C)=O)ccc1Cl 387.8

C#CCOC(=O)c1cccc(S(C)(=O)=O)c1 + Br -> C#CCBr + CS(=O)(=O)c1cccc(C(=O)O)c1: ΔH -17.2 kJ/mol
  broken: C-O in C#CCOC(=O)c1cccc(S(C)(=O)=O)c1 317.1, Br-H in Br 364.7
  formed: C-Br in C#CCBr 236.6, O-H in CS(=O)(=O)c1cccc(C(=O)O)c1 462.4